# Calculated enthalpies of isomers of C8H13NO2 (gas phase, 298.15 K, from a machine-learned potential, ±0.2 kcal/mol)

isomer: ΔH relative to the lowest isomer listed (kcal/mol)
C=C(CO/C=C\CC)C(N)=O: 0.1
C=C(CO/C=C/CC)C(N)=O: 0.0